# Computed conformers (gas phase, atoms numbered as in the SMILES, hydrogens last, machine-learned potential, ±0.1 kcal/mol)

## CP(C)c1coc(S)c1

| conformer | shape | energy above the lowest (kcal/mol) |
| --- | --- | --- |
| 1 | C1-P2-C4-C5 -8°; O6-C7-S8-H17 -74° | 0.00 |
| 2 | C1-P2-C4-C5 -108°; O6-C7-S8-H17 76° | 0.03 |
| 3 | C1-P2-C4-C5 -130°; O6-C7-S8-H17 -178° | 0.88 |
| 4 | C1-P2-C4-C5 -109°; O6-C7-S8-H17 172° | 1.73 |

## CP(C)c1csc(Br)c1CNc1ccccc1

| conformer | shape | energy above the lowest (kcal/mol) |
| --- | --- | --- |
| 1 | C1-P2-C4-C5 -74°; C7-C9-C10-N11 128°; C9-C10-N11-C12 -60°; C10-N11-C12-C13 -17° | 0.00 |
| 2 | C1-P2-C4-C5 -15°; C7-C9-C10-N11 -133°; C9-C10-N11-C12 82°; C10-N11-C12-C13 -15° | 0.39 |
| 3 | C1-P2-C4-C5 7°; C7-C9-C10-N11 -82°; C9-C10-N11-C12 174°; C10-N11-C12-C13 -160° | 0.90 |
| 4 | C1-P2-C4-C5 102°; C7-C9-C10-N11 54°; C9-C10-N11-C12 54°; C10-N11-C12-C13 -152° | 1.59 |
| 5 | C1-P2-C4-C5 -50°; C7-C9-C10-N11 -64°; C9-C10-N11-C12 -58°; C10-N11-C12-C13 -38° | 1.75 |

## CP(C)c1csc(S(=O)(=O)N[C@H]2CCO[C@H]2B(O)O)c1

| conformer | shape | energy above the lowest (kcal/mol) |
| --- | --- | --- |
| 1 | C1-P2-C4-C5 -13°; S6-C7-S8-O9 -164°; C7-S8-N11-C12 72°; S8-N11-C12-C13 116°; O15-C16-B17-O18 -172°; hydrogen bond O19-H···O15 2.18 Å | 0.00 |
| 2 | C1-P2-C4-C5 -112°; S6-C7-S8-O9 -26°; C7-S8-N11-C12 -67°; S8-N11-C12-C13 128°; O15-C16-B17-O18 -11°; hydrogen bond O18-H···O15 2.16 Å; hydrogen bond O19-H···O9 2.00 Å | 1.74 |
| 3 | C1-P2-C4-C5 -126°; S6-C7-S8-O9 -160°; C7-S8-N11-C12 70°; S8-N11-C12-C13 113°; O15-C16-B17-O18 -178°; hydrogen bond O19-H···O15 2.12 Å | 1.99 |
| 4 | C1-P2-C4-C5 -53°; S6-C7-S8-O9 169°; C7-S8-N11-C12 -62°; S8-N11-C12-C13 132°; O15-C16-B17-O18 -7°; hydrogen bond O18-H···O15 2.13 Å; hydrogen bond O19-H···O9 1.97 Å | 2.05 |
| 5 | C1-P2-C4-C5 11°; S6-C7-S8-O9 -26°; C7-S8-N11-C12 -65°; S8-N11-C12-C13 117°; O15-C16-B17-O18 -37°; hydrogen bond O19-H···O9 1.99 Å | 2.53 |

## CP(C)c1csc2cc(F)ccc12

| conformer | shape | energy above the lowest (kcal/mol) |
| --- | --- | --- |
| 1 | C1-P2-C4-C5 106° | 0.00 |
| 2 | C1-P2-C4-C5 -51° | 1.01 |
| 3 | C1-P2-C4-C5 -128° | 1.17 |

## CP(C)c1cscc1C(F)F

| conformer | shape | energy above the lowest (kcal/mol) |
| --- | --- | --- |
| 1 | C1-P2-C4-C5 -8°; C7-C8-C9-F10 6° | 0.00 |
| 2 | C1-P2-C4-C5 -107°; C7-C8-C9-F10 119° | 2.03 |
| 3 | C1-P2-C4-C5 -50°; C7-C8-C9-F10 -121° | 3.00 |

## CP(C)c1csnc1B(O)O

| conformer | shape | energy above the lowest (kcal/mol) |
| --- | --- | --- |
| 1 | C1-P2-C4-C5 9°; N7-C8-B9-O10 3°; C8-B9-O10-H19 0°; C8-B9-O11-H20 -178°; hydrogen bond O10-H···N7 2.27 Å | 0.00 |
| 2 | C1-P2-C4-C5 51°; N7-C8-B9-O10 0°; C8-B9-O10-H19 0°; C8-B9-O11-H20 0°; hydrogen bond O10-H···N7 2.27 Å | 0.05 |
| 3 | C1-P2-C4-C5 101°; N7-C8-B9-O10 22°; C8-B9-O10-H19 -178°; C8-B9-O11-H20 -176° | 7.63 |
| 4 | C1-P2-C4-C5 -115°; N7-C8-B9-O10 -48°; C8-B9-O10-H19 175°; C8-B9-O11-H20 -178° | 9.47 |